Bonds broken and formed, computed (gas phase, 298.15 K, bond dissociation enthalpies in kJ/mol, machine-learned potential, ±2 kJ/mol)

CC(CC#N)c1ccccc1 + C (methane) → CC(C)CC#N + c1ccccc1 (benzene): ΔH 17.0 kJ/mol
  broken: C-C in CC(CC#N)c1ccccc1 427.5, C-H in C (methane) 438.0
  formed: C-C in CC(C)CC#N 377.5, C-H in c1ccccc1 (benzene) 471.0

CC#CC1CCC=C1CF + S (hydrogen sulfide) → CS (methanethiol) + C#CC1CCC=C1CF: ΔH 36.4 kJ/mol
  broken: C-C in CC#CC1CCC=C1CF 523.7, S-H in S (hydrogen sulfide) 380.5
  formed: C-S in CS (methanethiol) 311.1, C-H in C#CC1CCC=C1CF 556.7